## Enthalpies of homolysis of CSc1cccc(OCC(N)=O)c1, calculated (gas phase, 298.15 K, ±2 kJ/mol)

{"bond": "N-H", "radicals_formed": "CSc1cccc(OCC([NH])=O)c1 + [H] (hydrogen atom)", "enthalpy_of_homolysis_kj_per_mol": 484.1}
{"bond": "C-H", "radicals_formed": "CSc1[c]ccc(OCC(N)=O)c1 + [H] (hydrogen atom)", "enthalpy_of_homolysis_kj_per_mol": 478.5}
{"bond": "C-H", "radicals_formed": "CSc1cc[c]c(OCC(N)=O)c1 + [H] (hydrogen atom)", "enthalpy_of_homolysis_kj_per_mol": 477.4}
{"bond": "C-H", "radicals_formed": "CSc1c[c]cc(OCC(N)=O)c1 + [H] (hydrogen atom)", "enthalpy_of_homolysis_kj_per_mol": 471.5}
{"bond": "C-H", "radicals_formed": "CSc1[c]c(OCC(N)=O)ccc1 + [H] (hydrogen atom)", "enthalpy_of_homolysis_kj_per_mol": 469.2}
{"bond": "C-N", "radicals_formed": "CSc1cccc(OC[C]=O)c1 + [NH2] (amino radical)", "enthalpy_of_homolysis_kj_per_mol": 426.4}
{"bond": "C-O", "radicals_formed": "CSc1c[c]ccc1 + NC(=O)C[O]", "enthalpy_of_homolysis_kj_per_mol": 423.9}
{"bond": "C-H", "radicals_formed": "[CH2]Sc1cccc(OCC(N)=O)c1 + [H] (hydrogen atom)", "enthalpy_of_homolysis_kj_per_mol": 394.4}
{"bond": "C-H", "radicals_formed": "CSc1cccc(O[CH]C(N)=O)c1 + [H] (hydrogen atom)", "enthalpy_of_homolysis_kj_per_mol": 380.8}
{"bond": "C-S", "radicals_formed": "C[S] + NC(=O)COc1c[c]ccc1", "enthalpy_of_homolysis_kj_per_mol": 363.6}
{"bond": "C-C", "radicals_formed": "[CH2]Oc1cccc(SC)c1 + N[C]=O", "enthalpy_of_homolysis_kj_per_mol": 359.3}
{"bond": "C-S", "radicals_formed": "[CH3] (methyl radical) + NC(=O)COc1cccc([S])c1", "enthalpy_of_homolysis_kj_per_mol": 285.1}
{"bond": "C-O", "radicals_formed": "CSc1cccc([O])c1 + [CH2]C(N)=O", "enthalpy_of_homolysis_kj_per_mol": 264.9}